# Torsional profiles of Cc1ccc([C@@H]2CCCO2)cc1, calculated (gas phase, the rest relaxed at each angle, atoms numbered as in the SMILES, hydrogens last, ±0.004 eV)

C4-C5-C6-C7 angle (degrees): relative energy (eV)
- 0: 0.070
- 30: 0.078
- 60: 0.021
- 90: 0.001
- 120: 0.017
- 150: 0.044
- 180: 0.076
- 210: 0.078
- 240: 0.020
- 270: 0.000
- 300: 0.016
- 330: 0.047